Calculated bond lengths and angles (isolated molecules, atoms numbered as in the SMILES, hydrogens last)

**OCCc1ccc(OCCl)cn1**

bond: length (Å)
- O1-C2: 1.411
- C2-C3: 1.524
- C3-C4: 1.505
- C4:C5: 1.391
- C5:C6: 1.390
- C6:C7: 1.387
- C7-O8: 1.371
- O8-C9: 1.381
- C9-Cl10: 1.795
- C7:C11: 1.392
- C11:N12: 1.328
- N12:C4: 1.343
- O1-H13: 0.966
- C2-H14: 1.089
- C2-H15: 1.096
- C3-H16: 1.093
- C3-H17: 1.091
- C5-H18: 1.081
- C6-H19: 1.079
- C9-H20: 1.082
- C9-H21: 1.088
- C11-H22: 1.082

angle: value (degrees)
- O1-C2-C3: 112.5
- C2-C3-C4: 113.4
- C3-C4-C5: 121.6
- C3-C4-N12: 117.3
- C5-C4-N12: 121.1
- C4-C5-C6: 120.4
- C5-C6-C7: 117.7
- C6-C7-O8: 125.6
- C6-C7-C11: 118.8
- O8-C7-C11: 115.5
- C7-O8-C9: 117.9
- O8-C9-Cl10: 112.7
- C7-C11-N12: 123.1
- C11-N12-C4: 119.0

**FC(F)[C@H]1CS[C@@H](C(F)F)C1**

bond: length (Å)
- F1-C2: 1.358
- C2-F3: 1.359
- C2-C4: 1.505
- C4-C5: 1.524
- C5-S6: 1.820
- S6-C7: 1.825
- C7-C8: 1.506
- C8-F9: 1.362
- C8-F10: 1.355
- C7-C11: 1.524
- C11-C4: 1.523
- C2-H12: 1.091
- C4-H13: 1.092
- C5-H14: 1.091
- C5-H15: 1.086
- C7-H16: 1.090
- C8-H17: 1.090
- C11-H18: 1.095
- C11-H19: 1.087

angle: value (degrees)
- F1-C2-F3: 107.1
- F1-C2-C4: 110.2
- F3-C2-C4: 110.2
- C2-C4-C5: 111.5
- C2-C4-C11: 112.1
- C5-C4-C11: 106.0
- C4-C5-S6: 105.8
- C5-S6-C7: 94.1
- S6-C7-C8: 110.1
- S6-C7-C11: 106.5
- C8-C7-C11: 111.9
- C7-C8-F9: 109.3
- C7-C8-F10: 110.4
- F9-C8-F10: 106.9

**CO[C@H]1C[C@H]1[S@](C)=O**

bond: length (Å)
- C1-O2: 1.424
- O2-C3: 1.381
- C3-C4: 1.483
- C4-C5: 1.516
- C5-S6: 1.774
- S6-C7: 1.797
- S6=O8: 1.483
- C5-C3: 1.510
- C1-H9: 1.091
- C1-H10: 1.085
- C1-H11: 1.093
- C3-H12: 1.086
- C4-H13: 1.078
- C4-H14: 1.081
- C5-H15: 1.083
- C7-H16: 1.088
- C7-H17: 1.088
- C7-H18: 1.087

angle: value (degrees)
- C1-O2-C3: 111.7
- O2-C3-C4: 116.4
- O2-C3-C5: 119.7
- C4-C3-C5: 60.9
- C3-C4-C5: 60.4
- C4-C5-S6: 117.0
- C4-C5-C3: 58.7
- S6-C5-C3: 117.7
- C5-S6-C7: 95.4
- C5-S6-O8: 107.6
- C7-S6-O8: 106.2